Computed positions (Å), a relaxed molecule. Atoms in the order of the SMILES, hydrogens last

CP(C)CCCF

atom x y z
C1 0.661 2.062 -0.327
P2 -0.186 1.111 0.998
C3 1.226 0.913 2.154
C4 -0.159 -0.569 0.237
C5 -1.194 -0.727 -0.870
C6 -1.231 -2.123 -1.439
F7 -0.012 -2.427 -2.035
H8 0.903 3.056 0.047
H9 1.580 1.571 -0.653
H10 -0.001 2.183 -1.183
H11 0.946 0.238 2.962
H12 2.111 0.519 1.652
H13 1.471 1.879 2.596
H14 -0.369 -1.285 1.038
H15 0.840 -0.790 -0.144
H16 -2.191 -0.496 -0.485
H17 -0.996 -0.026 -1.683
H18 -1.401 -2.865 -0.657
H19 -2.000 -2.223 -2.205